# Geometry and vibrations (computed, gas phase, Å, at the energy minimum)

## OCc1cc2cccc(S)c2[nH]1, C9H9NOS

21
C9H9NOS
C -0.241 0.518 0.301
C 1.549 2.607 0.414
H 2.232 3.443 0.465
C -0.077 -1.590 -0.434
H -2.316 1.240 2.424
H -1.694 -2.494 -2.242
H -0.093 3.739 1.242
N -0.919 -0.660 0.136
C -0.686 1.740 0.809
H 0.194 -3.504 -1.287
C 1.084 0.322 -0.146
C 0.227 2.782 0.856
C -0.570 -2.964 -0.726
H -0.758 -3.509 0.198
C 1.987 1.391 -0.081
H -1.912 -0.772 0.246
H 3.008 1.271 -0.418
C 1.159 -1.031 -0.615
H 2.019 -1.532 -1.028
O -1.818 -2.954 -1.408
S -2.376 1.958 1.295

Frequencies (harmonic, cm-1): 53, 94, 128, 143, 161, 221, 269, 288, 352, 372, 410, 492, 508, 516, 570, 581, 618, 675, 744, 758, 779, 814, 875, 910, 945, 959, 977, 979, 1000, 1063, 1070, 1160, 1166, 1205, 1227, 1230, 1321, 1337, 1360, 1375, 1420, 1449, 1470, 1510, 1529, 1597, 1626, 1656, 2675, 3045, 3098, 3184, 3195, 3207, 3248, 3650, 3830
Zero-point energy: 4.407 eV
Entropy at 298.15 K (vibrations below 60 cm^-1 counted as 60): 431.7 J/(mol K)
Rotational constants (GHz): 1.267, 0.615, 0.424

## OCc1cc2ccccc2[nH]1, C9H9NO

20
C9H9NO
O 0.752 3.167 -1.815
C 0.663 0.846 -1.148
C 1.372 -0.129 -0.502
C 0.467 -0.791 0.391
H -2.595 -1.893 2.479
C 0.594 -1.843 1.308
H 2.164 1.721 -2.346
H 2.416 -0.347 -0.654
N -0.644 0.821 -0.711
H -1.331 1.510 -0.956
H -2.859 -0.040 0.862
C 1.092 1.832 -2.175
H -0.429 -3.030 2.760
H 0.580 1.656 -3.120
C -0.787 -0.158 0.243
C -1.750 -1.574 1.886
H 1.171 3.356 -0.972
C -1.906 -0.535 0.985
H 1.542 -2.346 1.438
C -0.512 -2.223 2.046

Frequencies (harmonic, cm-1): 56, 98, 199, 246, 265, 344, 372, 432, 446, 464, 538, 583, 617, 645, 720, 748, 764, 804, 834, 858, 903, 946, 977, 983, 999, 1032, 1058, 1136, 1154, 1173, 1204, 1238, 1254, 1318, 1350, 1374, 1383, 1422, 1460, 1493, 1511, 1530, 1602, 1635, 1668, 3046, 3098, 3180, 3186, 3197, 3207, 3247, 3675, 3829
Zero-point energy: 4.433 eV
Entropy at 298.15 K (vibrations below 60 cm^-1 counted as 60): 390.2 J/(mol K)
Rotational constants (GHz): 3.307, 0.681, 0.583

## OCc1cccc2cc(Br)[nH]c12, C9H8BrNO

20
C9H8BrNO
H -0.329 -0.948 2.172
C -0.102 -2.458 -0.657
Br -0.525 -3.929 1.831
H 1.330 1.269 2.380
C 0.238 -0.400 -2.229
C -0.071 1.074 0.192
O 0.390 1.248 2.578
H -1.351 1.792 1.749
C -0.307 -2.474 0.692
C 0.166 1.706 -1.018
C 0.314 0.981 -2.214
C -0.298 1.826 1.470
H 0.229 2.786 -1.042
H -0.021 2.874 1.339
H -0.048 -3.320 -1.297
C -0.131 -0.322 0.163
H 0.354 -0.948 -3.153
N -0.347 -1.200 1.200
C 0.019 -1.075 -1.020
H 0.493 1.517 -3.135

Frequencies (harmonic, cm-1): 84, 102, 116, 158, 232, 267, 279, 298, 345, 403, 472, 498, 512, 572, 596, 627, 644, 712, 756, 772, 810, 877, 906, 946, 968, 977, 1039, 1063, 1083, 1123, 1185, 1200, 1216, 1273, 1308, 1343, 1359, 1384, 1415, 1440, 1468, 1510, 1522, 1555, 1642, 1660, 3038, 3089, 3173, 3188, 3205, 3268, 3650, 3825
Zero-point energy: 4.163 eV
Entropy at 298.15 K (vibrations below 60 cm^-1 counted as 60): 425.5 J/(mol K)
Rotational constants (GHz): 1.290, 0.395, 0.306